Calculated enthalpies of homolysis (gas phase, 298.15 K, from a machine-learned potential, ±0.02 eV)

CS(=O)(=O)C=COP(=O)(O)O:

{"bond": "O-P", "radicals_formed": "CS(=O)(=O)C=CO[P](=O)O + hydroxyl radical, [OH]", "enthalpy_of_homolysis_ev": 5.426}
{"bond": "O-H", "radicals_formed": "CS(=O)(=O)C=COP([O])(=O)O + hydrogen atom, [H]", "enthalpy_of_homolysis_ev": 5.118}
{"bond": "C-H", "radicals_formed": "CS(=O)(=O)[C]=COP(=O)(O)O + hydrogen atom, [H]", "enthalpy_of_homolysis_ev": 4.865}
{"bond": "C-O", "radicals_formed": "[CH]=CS(C)(=O)=O + [O]P(=O)(O)O", "enthalpy_of_homolysis_ev": 4.667}
{"bond": "C-H", "radicals_formed": "CS(=O)(=O)C=[C]OP(=O)(O)O + hydrogen atom, [H]", "enthalpy_of_homolysis_ev": 4.629}
{"bond": "C-H", "radicals_formed": "[CH2]S(=O)(=O)C=COP(=O)(O)O + hydrogen atom, [H]", "enthalpy_of_homolysis_ev": 4.512}
{"bond": "O-P", "radicals_formed": "CS(=O)(=O)C=C[O] + O=[P](O)O", "enthalpy_of_homolysis_ev": 4.157}
{"bond": "C-S", "radicals_formed": "C[S](=O)=O + [CH]=COP(=O)(O)O", "enthalpy_of_homolysis_ev": 3.765}
{"bond": "C-S", "radicals_formed": "methyl radical, [CH3] + O=[S](=O)C=COP(=O)(O)O", "enthalpy_of_homolysis_ev": 3.251}

CN(CS(C)(=O)=O)C(=O)CS:

{"bond": "C-H", "radicals_formed": "[CH2]S(=O)(=O)CN(C)C(=O)CS + hydrogen atom, [H]", "enthalpy_of_homolysis_ev": 4.531}
{"bond": "C-H", "radicals_formed": "CN([CH]S(C)(=O)=O)C(=O)CS + hydrogen atom, [H]", "enthalpy_of_homolysis_ev": 4.236}
{"bond": "C-H", "radicals_formed": "[CH2]N(CS(C)(=O)=O)C(=O)CS + hydrogen atom, [H]", "enthalpy_of_homolysis_ev": 4.115}
{"bond": "C-N", "radicals_formed": "C[N]C(=O)CS + [CH2]S(C)(=O)=O", "enthalpy_of_homolysis_ev": 4.056}
{"bond": "C-N", "radicals_formed": "C[N]CS(C)(=O)=O + O=[C]CS", "enthalpy_of_homolysis_ev": 4.002}
{"bond": "C-N", "radicals_formed": "methyl radical, [CH3] + CS(=O)(=O)C[N]C(=O)CS", "enthalpy_of_homolysis_ev": 3.914}
{"bond": "S-H", "radicals_formed": "CN(CS(C)(=O)=O)C(=O)C[S] + hydrogen atom, [H]", "enthalpy_of_homolysis_ev": 3.812}
{"bond": "C-H", "radicals_formed": "CN(CS(C)(=O)=O)C(=O)[CH]S + hydrogen atom, [H]", "enthalpy_of_homolysis_ev": 3.657}
{"bond": "C-C", "radicals_formed": "CN([C]=O)CS(C)(=O)=O + [CH2]S", "enthalpy_of_homolysis_ev": 3.486}
{"bond": "C-S", "radicals_formed": "CN(C[S](=O)=O)C(=O)CS + methyl radical, [CH3]", "enthalpy_of_homolysis_ev": 3.106}
{"bond": "C-S", "radicals_formed": "[CH2]C(=O)N(C)CS(C)(=O)=O + sulfanyl radical, [SH]", "enthalpy_of_homolysis_ev": 3.055}
{"bond": "C-S", "radicals_formed": "[CH2]N(C)C(=O)CS + C[S](=O)=O", "enthalpy_of_homolysis_ev": 2.835}

Cc1ccc(C(=O)CS(C)(=O)=O)cc1:

{"bond": "C-H", "radicals_formed": "Cc1[c]cc(C(=O)CS(C)(=O)=O)cc1 + hydrogen atom, [H]", "enthalpy_of_homolysis_ev": 4.892}
{"bond": "C-H", "radicals_formed": "Cc1c[c]c(C(=O)CS(C)(=O)=O)cc1 + hydrogen atom, [H]", "enthalpy_of_homolysis_ev": 4.854}
{"bond": "C-H", "radicals_formed": "[CH2]S(=O)(=O)CC(=O)c1ccc(C)cc1 + hydrogen atom, [H]", "enthalpy_of_homolysis_ev": 4.535}
{"bond": "C-C", "radicals_formed": "methyl radical, [CH3] + CS(=O)(=O)CC(=O)c1cc[c]cc1", "enthalpy_of_homolysis_ev": 4.514}
{"bond": "C-C", "radicals_formed": "Cc1cc[c]cc1 + CS(=O)(=O)C[C]=O", "enthalpy_of_homolysis_ev": 4.418}
{"bond": "C-H", "radicals_formed": "Cc1ccc(C(=O)[CH]S(C)(=O)=O)cc1 + hydrogen atom, [H]", "enthalpy_of_homolysis_ev": 4.280}
{"bond": "C-H", "radicals_formed": "[CH2]c1ccc(C(=O)CS(C)(=O)=O)cc1 + hydrogen atom, [H]", "enthalpy_of_homolysis_ev": 3.850}
{"bond": "C-C", "radicals_formed": "Cc1ccc([C]=O)cc1 + [CH2]S(C)(=O)=O", "enthalpy_of_homolysis_ev": 3.715}
{"bond": "C-S", "radicals_formed": "Cc1ccc(C(=O)C[S](=O)=O)cc1 + methyl radical, [CH3]", "enthalpy_of_homolysis_ev": 3.214}
{"bond": "C-S", "radicals_formed": "[CH2]C(=O)c1ccc(C)cc1 + C[S](=O)=O", "enthalpy_of_homolysis_ev": 2.833}

O=c1cc([SiH3])oc2ccccc12:

{"bond": "C-H", "radicals_formed": "O=c1[c]c([SiH3])oc2ccccc12 + hydrogen atom, [H]", "enthalpy_of_homolysis_ev": 5.005}
{"bond": "C-H", "radicals_formed": "O=c1cc([SiH3])oc2ccc[c]c12 + hydrogen atom, [H]", "enthalpy_of_homolysis_ev": 5.002}
{"bond": "C-H", "radicals_formed": "O=c1cc([SiH3])oc2[c]cccc12 + hydrogen atom, [H]", "enthalpy_of_homolysis_ev": 4.995}
{"bond": "C-H", "radicals_formed": "O=c1cc([SiH3])oc2cc[c]cc12 + hydrogen atom, [H]", "enthalpy_of_homolysis_ev": 4.925}
{"bond": "C-H", "radicals_formed": "O=c1cc([SiH3])oc2c[c]ccc12 + hydrogen atom, [H]", "enthalpy_of_homolysis_ev": 4.902}
{"bond": "C-Si", "radicals_formed": "O=c1c[c]oc2ccccc12 + [SiH3]", "enthalpy_of_homolysis_ev": 4.220}
{"bond": "Si-H", "radicals_formed": "O=c1cc([SiH2])oc2ccccc12 + hydrogen atom, [H]", "enthalpy_of_homolysis_ev": 3.939}